## Calculated geometry (isolated molecules, Å, at the energy minimum)

25
C10H10N2O2S
H -0.3280 -1.5336 0.6424
C -0.4261 1.1681 0.2829
N 1.3775 2.4226 2.3211
C 2.5671 1.5861 2.3042
O -0.4893 2.3478 0.0181
C -0.8265 -3.6418 -1.2678
H 1.3229 3.0191 1.5089
C -1.0275 0.4775 -2.0207
H 2.6330 1.0427 3.2461
C -1.2851 -0.4580 -2.9979
H -1.0842 1.5341 -2.2383
H 0.1817 1.1609 3.4240
C -0.5914 -1.2462 -0.3649
N -1.1173 -4.2907 -2.3630
H -0.6697 2.4278 2.4848
C 0.1627 1.7316 2.5000
H 2.5800 0.8578 1.4882
H 3.4467 2.2189 2.2195
C -0.6829 0.0895 -0.7081
C -1.1942 -1.8135 -2.6508
S -1.4469 -3.2253 -3.5992
H -1.5496 -0.1539 -4.0001
H -0.5889 -4.2050 -0.3755
C -0.8489 -2.2116 -1.3481
O -0.1150 0.6953 1.4943

Structure: CNCOC(=O)c1ccc2sncc2c1

18
C4H7N5O2
N 0.9123 -2.1871 2.2913
O -0.4464 -2.2877 -0.1242
H 0.4078 1.3689 -2.5668
N 1.2325 0.0019 1.9618
N 0.7284 -1.1429 1.4871
C 1.5597 -1.6257 3.2894
O 0.0609 -0.1020 -0.3866
H -1.0947 3.1613 -2.1413
C 0.0406 -1.2583 0.2310
N -0.5409 1.1595 -2.2956
H 1.8925 -2.1652 4.1560
H -0.6766 2.4277 -0.5802
C -1.1493 2.2525 -1.5485
C -0.6408 -0.1008 -1.7007
H -1.6762 -0.3577 -1.4911
H -0.1728 -0.8713 -2.3051
N 1.7631 -0.2924 3.1079
H -2.2003 2.0195 -1.3843

Structure: CNCOC(=O)n1ncnn1

43
C12H21N5O4S
H 1.4253 0.0883 -5.7644
C -1.3871 -0.3708 -4.2354
H -2.6291 -0.0755 1.2759
N -0.4748 -0.4693 -5.2027
H -2.3289 -0.8748 -4.4032
C 0.6806 0.1584 -4.9828
H 1.0518 -0.7045 1.8057
O -1.1116 2.5189 -1.1426
H 0.4155 -4.0925 0.8599
C 0.2429 2.3549 1.8893
H -1.2665 -3.7475 2.6904
H 1.2657 0.6953 0.0972
H -0.5401 -0.9855 2.5239
H -2.3905 0.7359 -0.2723
N -1.2628 0.2853 -3.0822
H 0.2425 -4.5910 3.0857
H -3.0726 -1.6711 -0.5311
H -1.4901 -1.3563 -1.2499
H 3.5559 2.3824 2.2910
C -2.0056 -0.0428 0.3825
H 0.0595 -2.8989 3.5034
O 1.3549 2.4724 -1.4875
C -0.6055 0.3142 0.8592
C -2.0443 -1.3952 -0.3083
O -0.7645 1.3825 1.7976
C 0.9334 0.8724 -3.8177
S 0.0960 1.8023 -1.3681
H -0.1006 3.0193 2.6874
C -0.1806 -3.6470 2.7506
C 0.0023 -0.8914 1.5839
H 1.5678 1.3834 3.0672
H 1.8620 1.3890 -3.6354
H 0.3865 -2.0788 -0.1668
H 0.3151 2.9469 0.9741
C -0.1383 -2.1812 0.7910
H 2.6346 3.1714 1.0092
H 2.4166 3.6783 2.6921
C -0.0976 0.8924 -2.8943
O -1.5169 -2.4241 0.5124
C 2.5918 2.8165 2.0382
N 0.3081 0.6407 -0.2396
N 1.5572 1.7903 2.1396
N 0.4419 -3.2932 1.4775

Structure: CNCO[C@]1(NS(=O)(=O)c2ccncn2)CCO[C@H](NC)C1

43
C10H19F2N5O6S
H 3.2282 -0.4399 -0.7947
O -1.9450 -0.4917 2.2604
C 2.2859 1.4067 -0.2949
H -0.0426 3.7627 0.8403
C 1.4445 -2.3859 -0.1120
N 0.0226 2.1046 -1.3044
C 1.4576 -0.9161 0.3069
O -1.0505 2.6760 -1.1327
H -0.2225 -3.2655 1.5304
C 0.1328 1.1271 0.9598
H 3.2829 3.0807 -0.9431
C -4.1894 -1.2853 0.0004
C 0.0500 -0.3503 0.5699
C 2.2093 -0.0558 -0.7132
F 1.4105 4.2857 -0.4088
C -2.0869 -0.2896 -0.6638
H -1.7116 -2.6969 0.8578
N -2.8286 -1.5202 -0.4870
N 3.0530 2.1551 -1.2768
N -1.0502 -2.6887 1.6357
H 2.7383 1.4335 0.7055
H -4.7137 -2.2360 0.0556
H 3.9226 1.6731 -1.4598
H 0.6308 -1.9494 -1.9341
H -2.3838 0.4054 0.1169
H 1.0345 -3.6076 -1.6616
O 0.3991 1.6356 -2.3547
H 0.6562 1.2024 1.9142
H -4.7672 -0.6073 -0.6350
O 0.3066 -1.1783 3.0487
H 1.9838 -0.9000 1.2610
N 1.1298 -2.6410 -1.4046
O -0.6848 -0.5536 -0.6187
F 1.7864 3.4398 1.5656
H 1.7604 -0.1143 -1.7004
H -0.8685 1.5278 1.1067
S -0.7042 -1.1707 2.0428
H -2.8666 -2.0109 -1.3712
C 0.8881 1.9891 -0.0536
O 1.7431 -3.2729 0.6715
H -2.2463 0.1728 -1.6398
H -4.1282 -0.8664 1.0022
C 0.9338 3.4166 0.5125

Structure: CNCO[C@]1(S(N)(=O)=O)C[C@](C(F)F)([N+](=O)[O-])[C@H](N)C[C@@H]1C(N)=O

32
C10H19NO2
H 0.0262 3.6749 -0.6325
H -2.6574 0.8964 1.2839
H -0.3855 1.5980 -2.6041
H -1.2674 1.5114 2.1800
H -0.6395 -3.5013 1.3315
H -2.0976 2.3932 -0.6196
H 1.5351 -0.4558 -2.4766
C 1.3192 0.3715 -1.8044
O 1.3314 -1.4719 -0.3018
H -0.9059 -1.0862 -1.1145
C -0.5480 1.0039 -0.4405
C 0.0964 -3.9010 0.6345
C -1.1738 -0.0565 -1.2960
O 0.5093 0.5951 0.4081
H 0.0755 -4.9857 0.7102
N 1.4151 -3.4176 1.0210
H 2.1281 -3.8216 0.4299
H 2.0044 1.1911 -2.0210
C 1.4917 -0.0820 -0.3534
H 2.5258 -1.7111 1.3611
C 1.5294 -2.0031 1.0173
H -2.1884 0.1219 -1.6242
H -2.6191 2.5845 1.8069
C -2.0126 1.7633 1.4260
H 0.3555 3.1611 1.0238
H -1.0136 4.2240 0.6862
H 2.4552 0.1872 0.0894
C -0.4369 3.3798 0.3093
C -0.1059 0.8673 -1.8593
H 0.7788 -1.5780 1.6849
H -0.1972 -3.6107 -0.3776
C -1.3282 2.1578 0.1217

Structure: CNCO[C@H]1C[C@H]2C[C@@]2(C(C)C)O1